## Electron affinities of radicals (computed, gas phase, 298.15 K, ±0.5 kcal/mol)

radical	anion	electron affinity (kcal/mol)
[CH2]C(=O)Oc1coc(O)n1	[CH2-]C(=O)Oc1coc(O)n1	52.2
CC(=O)Oc1coc([O])n1	CC(=O)Oc1coc([O-])n1	63.3